# Proton affinities (calculated, isolated molecules, 298.15 K, machine-learned potential, ±0.4 kcal/mol)

## FC1COC(Cc2ccccc2)C1

ion formed: atom; proton affinity (kcal/mol)
FC1C[OH+]C(Cc2ccccc2)C1: O; 202.9

## FC1COC(Cl)C1

FC1C[OH+]C(Cl)C1: O; 181.9

## FC1COC(F)C1

FC1C[OH+]C(F)C1: O; 180.7